## Calculated bond strengths of Cc1ccc(CCc2ccc([N+](=O)[O-])cc2)cc1 (isolated molecules, 298.15 K, some bonds left out, machine-learned potential, ±3 kJ/mol)

bond	radicals formed	bond dissociation enthalpy (kJ/mol)
C-H	Cc1ccc(CCc2c[c]c([N+](=O)[O-])cc2)cc1 + [H]	482
C-H	Cc1ccc(CCc2[c]cc([N+](=O)[O-])cc2)cc1 + [H]	474
C-H	Cc1[c]cc(CCc2ccc([N+](=O)[O-])cc2)cc1 + [H]	470
C-H	Cc1c[c]c(CCc2ccc([N+](=O)[O-])cc2)cc1 + [H]	470
C-C	[CH2]Cc1ccc(C)cc1 + O=[N+]([O-])c1cc[c]cc1	442
C-C	Cc1cc[c]cc1 + [CH2]Cc1ccc([N+](=O)[O-])cc1	438
C-C	[CH3] + O=[N+]([O-])c1ccc(CCc2cc[c]cc2)cc1	433
C-H	[CH2]c1ccc(CCc2ccc([N+](=O)[O-])cc2)cc1 + [H]	374
C-H	Cc1ccc([CH]Cc2ccc([N+](=O)[O-])cc2)cc1 + [H]	374
C-H	Cc1ccc(C[CH]c2ccc([N+](=O)[O-])cc2)cc1 + [H]	371
C-C	[CH2]c1ccc(C)cc1 + [CH2]c1ccc([N+](=O)[O-])cc1	276